Conformers (calculated, isolated molecules, atoms numbered as in the SMILES, hydrogens last, from a machine-learned potential, ±0.4 kJ/mol)

CS[C@@H]1CO[C@@H](NC(C)=O)N1:

conformer: shape | ΔE (kJ/mol)
1: C1-S2-C3-C4 62°; O5-C6-N7-C8 -178°; C6-N7-C8-C9 169°; hydrogen bond N11-H···O10 2.29 Å | 0.00
2: C1-S2-C3-C4 53°; O5-C6-N7-C8 -93°; C6-N7-C8-C9 180° | 1.42
3: C1-S2-C3-C4 -180°; O5-C6-N7-C8 -102°; C6-N7-C8-C9 170° | 3.56
4: C1-S2-C3-C4 -173°; O5-C6-N7-C8 -153°; C6-N7-C8-C9 175° | 5.30
5: C1-S2-C3-C4 -75°; O5-C6-N7-C8 -173°; C6-N7-C8-C9 -176° | 6.75

CS[C@@H]1CO[C@H](NC(C)=O)N1:

1: C1-S2-C3-C4 -74°; O5-C6-N7-C8 118°; C6-N7-C8-C9 -169° | 0.00
2: C1-S2-C3-C4 -171°; O5-C6-N7-C8 -63°; C6-N7-C8-C9 170°; hydrogen bond N11-H···O10 2.17 Å | 0.15
3: C1-S2-C3-C4 60°; O5-C6-N7-C8 106°; C6-N7-C8-C9 -177° | 2.05
4: C1-S2-C3-C4 64°; O5-C6-N7-C8 -65°; C6-N7-C8-C9 173°; hydrogen bond N11-H···O10 2.17 Å | 3.23
5: C1-S2-C3-C4 -170°; O5-C6-N7-C8 129°; C6-N7-C8-C9 -172° | 3.46